Computed positions (Å), relaxed positions (Å), forces (kcal/mol/Å, ±0.2) and work on the way back, half of force times distance (kcal/mol), a distorted molecule. Atoms in the order of the SMILES, hydrogens last

NC[C@H](CF)[C@H]1CO1

atom x y z x0 y0 z0 Fx Fy Fz work
N1 -0.257 1.384 -1.629 -0.272 1.409 -1.639 -13.4 64.5 -49.5 1.2
C2 -0.037 -0.003 -1.454 -0.043 -0.034 -1.530 9.3 -16.2 -109.3 4.4
C3 -0.234 -0.369 -0.083 -0.223 -0.510 -0.090 3.8 -161.6 44.3 11.3
C4 -1.679 -0.296 0.382 -1.649 -0.301 0.371 12.3 40.4 4.8 0.1
F5 -1.846 -0.895 1.638 -1.822 -0.874 1.628 3.9 8.5 -16.2 0.2
C6 0.742 0.191 0.879 0.736 0.191 0.832 -11.9 19.9 -23.3 0.6
C7 1.518 -0.520 1.860 1.453 -0.517 1.884 -22.2 17.5 28.5 1.1
O8 2.113 -0.166 0.622 2.117 -0.152 0.667 2.3 11.2 11.1 0.3
H9 0.490 1.988 -1.317 0.541 1.914 -1.313 6.4 -7.0 10.7 0.4
H10 -0.305 1.647 -2.644 -0.394 1.669 -2.608 -4.7 -13.3 31.1 0.6
H11 0.934 -0.330 -1.971 0.949 -0.343 -1.872 -19.2 1.9 33.2 1.5
H12 -0.802 -0.521 -2.143 -0.776 -0.539 -2.161 18.0 12.8 29.1 -0.1
H13 -0.019 -1.609 -0.139 -0.002 -1.580 -0.057 -8.5 65.9 10.8 1.3
H14 -2.343 -0.764 -0.331 -2.351 -0.784 -0.309 -3.0 -3.9 -0.6 0.0
H15 -1.897 0.801 0.437 -1.894 0.756 0.450 -9.4 -21.4 7.9 0.5
H16 0.467 1.233 0.992 0.562 1.254 0.971 19.7 10.9 11.1 0.9
H17 1.238 -1.519 2.034 1.281 -1.578 2.009 2.8 -32.1 -5.1 1.1
H18 1.736 -0.008 2.811 1.785 0.021 2.762 13.8 1.8 -18.7 0.8

Sum of the work: 26.2 kcal/mol. Energy above the relaxed shape: 27.2 kcal/mol